Geometry and vibrations (calculated, isolated molecules, Å, at the energy minimum)

CS(=O)(=O)OC[N+](=O)[O-], C2H5NO5S

Vibrational wavenumbers, cm⁻¹: 37, 55, 114, 202, 236, 299, 323, 337, 392, 509, 533, 553, 598, 698, 727, 815, 917, 992, 1002, 1094, 1150, 1218, 1305, 1369, 1387, 1416, 1428, 1462, 1469, 1480, 1642, 3076, 3123, 3179, 3202, 3207
Zero-point energy: 248.5 kJ/mol
Entropy at 298.15 K (vibrations below 60 cm^-1 counted as 60): 396.9 J/(mol K)
Rotational constants (GHz): 3.210, 0.945, 0.870

14
CS(=O)(=O)OC[N+](=O)[O-] C2H5NO5S
C 0.05 0.53 1.95
S -0.05 -0.93 0.98
O -0.86 -1.88 1.65
O 1.23 -1.27 0.46
O -0.94 -0.39 -0.26
C -0.38 -0.40 -1.53
N 0.34 0.90 -1.84
O 0.72 1.00 -2.99
O 0.49 1.71 -0.95
H -0.95 0.83 2.22
H 0.57 1.29 1.38
H 0.61 0.25 2.84
H 0.36 -1.18 -1.67
H -1.18 -0.47 -2.26

COc1ccc(C(=O)C(=O)[N+](=O)[O-])cc1, C9H7NO5

Vibrational wavenumbers, cm⁻¹: 16, 43, 52, 81, 110, 136, 173, 220, 238, 269, 274, 296, 342, 418, 419, 458, 492, 518, 546, 627, 661, 711, 740, 778, 813, 827, 832, 864, 904, 965, 1000, 1026, 1072, 1105, 1135, 1182, 1201, 1214, 1304, 1320, 1340, 1364, 1374, 1460, 1481, 1509, 1516, 1555, 1620, 1627, 1654, 1726, 1864, 3033, 3107, 3170, 3204, 3205, 3217, 3231
Zero-point energy: 404.6 kJ/mol
Entropy at 298.15 K (vibrations below 60 cm^-1 counted as 60): 490.4 J/(mol K)
Rotational constants (GHz): 1.674, 0.276, 0.257

22
COc1ccc(C(=O)C(=O)[N+](=O)[O-])cc1 C9H7NO5
C 3.64 1.33 -1.12
O 2.55 0.89 -1.91
C 1.45 0.45 -1.26
C 0.40 0.02 -2.08
C -0.76 -0.44 -1.51
C -0.90 -0.50 -0.12
C -2.16 -0.98 0.44
O -3.14 -1.31 -0.19
C -2.29 -1.17 1.95
O -1.59 -1.77 2.69
N -3.58 -0.54 2.48
O -3.78 0.60 2.07
O -4.24 -1.16 3.28
C 0.15 -0.08 0.69
C 1.33 0.40 0.13
H 4.02 0.52 -0.49
H 4.41 1.63 -1.82
H 3.36 2.18 -0.50
H 0.53 0.08 -3.15
H -1.59 -0.77 -2.13
H 0.07 -0.12 1.77
H 2.13 0.73 0.77

C=C([SiH3])/C=C\F, C4H7FSi

Vibrational wavenumbers, cm⁻¹: 68, 150, 219, 274, 280, 346, 476, 605, 662, 694, 734, 781, 812, 926, 945, 951, 961, 969, 971, 1061, 1246, 1285, 1396, 1451, 1617, 1698, 2249, 2265, 2268, 3124, 3168, 3221, 3238
Zero-point energy: 245.9 kJ/mol
Entropy at 298.15 K (vibrations below 60 cm^-1 counted as 60): 350.8 J/(mol K)
Rotational constants (GHz): 3.876, 2.409, 1.512

13
C=C([SiH3])/C=C\F C4H7FSi
C -0.16 0.23 -1.87
C -0.04 0.07 -0.54
Si -1.51 -0.61 0.40
C 1.23 0.43 0.09
C 1.53 0.35 1.38
F 0.64 -0.11 2.29
H -1.07 -0.02 -2.40
H 0.66 0.62 -2.47
H -2.57 -0.86 -0.61
H -2.01 0.35 1.40
H -1.18 -1.88 1.07
H 2.02 0.81 -0.55
H 2.47 0.62 1.83

CSc1cccc(/C=C/CC(F)(F)F)c1, C11H11F3S

Vibrational wavenumbers, cm⁻¹: 10, 39, 44, 50, 79, 109, 169, 201, 227, 256, 257, 291, 328, 369, 384, 432, 443, 477, 543, 555, 560, 635, 659, 697, 703, 754, 784, 829, 863, 880, 904, 913, 957, 975, 988, 991, 994, 1013, 1080, 1111, 1124, 1148, 1182, 1190, 1238, 1281, 1292, 1313, 1332, 1348, 1354, 1363, 1403, 1461, 1475, 1477, 1493, 1510, 1621, 1636, 1712, 3045, 3064, 3125, 3135, 3143, 3150, 3175, 3179, 3185, 3205, 3216
Zero-point energy: 515.2 kJ/mol
Entropy at 298.15 K (vibrations below 60 cm^-1 counted as 60): 515.5 J/(mol K)
Rotational constants (GHz): 0.934, 0.217, 0.184

26
CSc1cccc(/C=C/CC(F)(F)F)c1 C11H11F3S
C -1.90 3.11 -0.70
S -1.96 2.42 -2.36
C -1.11 0.89 -2.17
C -0.98 0.11 -3.33
C -0.32 -1.10 -3.27
C 0.23 -1.55 -2.07
C 0.10 -0.79 -0.92
C 0.67 -1.31 0.34
C 0.42 -0.85 1.57
C 1.04 -1.43 2.79
C 1.93 -0.45 3.51
F 2.42 -0.98 4.64
F 2.97 -0.07 2.77
F 1.26 0.66 3.86
C -0.56 0.44 -0.98
H -0.88 3.28 -0.38
H -2.42 4.06 -0.76
H -2.41 2.46 0.01
H -1.40 0.46 -4.26
H -0.22 -1.70 -4.17
H 0.74 -2.50 -2.03
H 1.34 -2.15 0.23
H -0.26 -0.02 1.72
H 0.28 -1.74 3.51
H 1.65 -2.30 2.55
H -0.63 1.05 -0.09

NCc1ccc(C(N)=O)c2nnncc12, C9H9N5O

Vibrational wavenumbers, cm⁻¹: 51, 66, 101, 116, 171, 204, 220, 245, 292, 323, 367, 376, 424, 439, 456, 503, 532, 545, 587, 638, 681, 712, 726, 748, 786, 836, 845, 854, 900, 927, 961, 968, 1010, 1038, 1063, 1113, 1141, 1155, 1174, 1196, 1241, 1280, 1292, 1314, 1378, 1395, 1411, 1433, 1457, 1489, 1524, 1585, 1618, 1637, 1642, 1661, 1748, 3010, 3062, 3181, 3206, 3210, 3504, 3506, 3592, 3701
Zero-point energy: 481.9 kJ/mol
Entropy at 298.15 K (vibrations below 60 cm^-1 counted as 60): 462.5 J/(mol K)
Rotational constants (GHz): 0.971, 0.505, 0.341

24
NCc1ccc(C(N)=O)c2nnncc12 C9H9N5O
N -2.43 -1.72 1.69
C -1.54 -2.24 0.66
C -0.77 -1.12 0.01
C -0.91 -0.84 -1.32
C -0.19 0.20 -1.94
C 0.69 0.99 -1.24
C 1.39 2.07 -2.05
N 2.24 2.88 -1.39
O 1.16 2.16 -3.24
C 0.85 0.72 0.15
N 1.72 1.47 0.90
N 1.91 1.24 2.15
N 1.24 0.25 2.80
C 0.39 -0.48 2.14
C 0.13 -0.32 0.76
H -2.95 -2.47 2.13
H -3.12 -1.10 1.28
H -2.05 -2.80 -0.13
H -0.84 -2.93 1.14
H -1.59 -1.44 -1.92
H -0.31 0.41 -2.99
H 2.40 2.75 -0.40
H 2.70 3.59 -1.93
H -0.14 -1.24 2.71

CN(C)Cc1ccc(Oc2ccon2)o1, C10H12N2O3

Vibrational wavenumbers, cm⁻¹: 26, 34, 57, 65, 95, 136, 215, 250, 259, 289, 324, 333, 360, 383, 387, 420, 468, 589, 631, 663, 696, 721, 762, 777, 793, 800, 845, 874, 887, 912, 946, 967, 991, 1010, 1041, 1045, 1059, 1071, 1082, 1123, 1163, 1173, 1214, 1235, 1263, 1287, 1307, 1311, 1329, 1404, 1418, 1442, 1469, 1477, 1484, 1492, 1503, 1506, 1517, 1526, 1620, 1631, 1665, 2928, 2930, 2937, 3064, 3077, 3085, 3126, 3134, 3258, 3274, 3302, 3315
Zero-point energy: 563.7 kJ/mol
Entropy at 298.15 K (vibrations below 60 cm^-1 counted as 60): 490.2 J/(mol K)
Rotational constants (GHz): 2.109, 0.238, 0.226

27
CN(C)Cc1ccc(Oc2ccon2)o1 C10H12N2O3
C -3.68 1.13 1.86
N -2.65 0.68 0.94
C -3.26 0.08 -0.23
C -1.76 -0.25 1.61
C -0.58 -0.62 0.80
C -0.15 -1.78 0.25
C 1.09 -1.51 -0.42
C 1.30 -0.19 -0.21
O 2.24 0.73 -0.54
C 3.33 0.37 -1.23
C 4.36 1.30 -1.55
C 5.23 0.53 -2.23
O 4.80 -0.74 -2.32
N 3.57 -0.84 -1.67
O 0.32 0.38 0.52
H -3.22 1.61 2.72
H -4.31 0.30 2.22
H -4.32 1.86 1.36
H -3.87 -0.80 0.02
H -2.48 -0.24 -0.93
H -3.89 0.81 -0.73
H -2.28 -1.19 1.89
H -1.43 0.22 2.54
H -0.66 -2.73 0.31
H 1.72 -2.18 -0.97
H 4.40 2.34 -1.30
H 6.18 0.73 -2.70